Calculated conformers (gas phase, atoms numbered as in the SMILES, hydrogens last, ±0.4 kJ/mol):

CC(=O)Nc1ccc(CN)nc1

conformer: shape, relative energy (kJ/mol)
- 1: C1-C2-N4-C5 -177°; C2-N4-C5-C6 -6°; C7-C8-C9-N10 -125°; C8-C9-N10-H21 62°, 0.0
- 2: C1-C2-N4-C5 177°; C2-N4-C5-C6 4°; C7-C8-C9-N10 73°; C8-C9-N10-H21 180°, 4.7
- 3: C1-C2-N4-C5 -176°; C2-N4-C5-C6 174°; C7-C8-C9-N10 128°; C8-C9-N10-H21 53°, 5.4
- 4: C1-C2-N4-C5 176°; C2-N4-C5-C6 -175°; C7-C8-C9-N10 -22°; C8-C9-N10-H21 -74°, 6.4
- 5: C1-C2-N4-C5 -178°; C2-N4-C5-C6 -176°; C7-C8-C9-N10 -125°; C8-C9-N10-H21 -169°, 7.6

CC(=O)Nc1ccc(Cc2ccccc2)nc1

- 1: C1-C2-N4-C5 178°; C2-N4-C5-C6 1°; C7-C8-C9-C10 93°; C8-C9-C10-C11 70°, 0.0
- 2: C1-C2-N4-C5 -177°; C2-N4-C5-C6 -2°; C7-C8-C9-C10 23°; C8-C9-C10-C11 -106°, 0.3
- 3: C1-C2-N4-C5 176°; C2-N4-C5-C6 5°; C7-C8-C9-C10 -77°; C8-C9-C10-C11 110°, 0.3
- 4: C1-C2-N4-C5 -180°; C2-N4-C5-C6 -3°; C7-C8-C9-C10 99°; C8-C9-C10-C11 157°, 3.7
- 5: C1-C2-N4-C5 178°; C2-N4-C5-C6 -179°; C7-C8-C9-C10 64°; C8-C9-C10-C11 -115°, 5.5

CC(=O)Nc1ccc(N(C)C)nc1

- 1: C1-C2-N4-C5 -176°; C2-N4-C5-C6 -10°; C7-C8-N9-C10 -18°, 0.0
- 2: C1-C2-N4-C5 -175°; C2-N4-C5-C6 165°; C7-C8-N9-C10 -164°, 4.4
- 3: C1-C2-N4-C5 0°; C2-N4-C5-C6 85°; C7-C8-N9-C10 -15°, 6.9
- 4: C1-C2-N4-C5 1°; C2-N4-C5-C6 75°; C7-C8-N9-C10 164°, 6.9
- 5: C1-C2-N4-C5 0°; C2-N4-C5-C6 77°; C7-C8-N9-C10 -14°, 6.9

CC(=O)Nc1ccc(N)cn1

- 1: C1-C2-N4-C5 -178°; C2-N4-C5-C6 -2°; C7-C8-N9-H18 158°, 0.0
- 2: C1-C2-N4-C5 0°; C2-N4-C5-C6 180°; C7-C8-N9-H18 32°, 17.5
- 3: C1-C2-N4-C5 -7°; C2-N4-C5-C6 42°; C7-C8-N9-H18 -160°, 19.3

CC(=O)Nc1ccc(N)nc1

- 1: C1-C2-N4-C5 -177°; C2-N4-C5-C6 -2°; C7-C8-N9-H18 31°, 0.0
- 2: C1-C2-N4-C5 -177°; C2-N4-C5-C6 174°; C7-C8-N9-H18 -164°, 5.0
- 3: C1-C2-N4-C5 -1°; C2-N4-C5-C6 -1°; C7-C8-N9-H18 -164°, 18.8
- 4: C1-C2-N4-C5 -1°; C2-N4-C5-C6 -176°; C7-C8-N9-H18 164°, 19.5

CC(=O)Nc1ccc(NC(C)=O)nc1

- 1: C1-C2-N4-C5 -177°; C2-N4-C5-C6 -4°; C7-C8-N9-C10 -1°; C8-N9-C10-C11 -177°, 0.0
- 2: C1-C2-N4-C5 177°; C2-N4-C5-C6 -178°; C7-C8-N9-C10 -1°; C8-N9-C10-C11 -177°, 1.5
- 3: C1-C2-N4-C5 -177°; C2-N4-C5-C6 -4°; C7-C8-N9-C10 -180°; C8-N9-C10-C11 -1°, 15.5
- 4: C1-C2-N4-C5 -177°; C2-N4-C5-C6 -3°; C7-C8-N9-C10 0°; C8-N9-C10-C11 1°, 18.9
- 5: C1-C2-N4-C5 178°; C2-N4-C5-C6 -179°; C7-C8-N9-C10 -179°; C8-N9-C10-C11 0°, 19.6